A distorted molecule, computed positions (pm) and forces (nN, ±0.014). Atoms in the order of the SMILES, hydrogens last

COC[C@@H](O)[C@H](O)C1CC1

Energy above the relaxed shape: 71 zJ

atom  x (pm)  y (pm)  z (pm)  Fx (nN)  Fy (nN)  Fz (nN)
C1    -150.8  164.1   206.2   1.305    -0.960   2.245
O2    -140.7  70.4    101.4   -0.565   0.833    0.511
C3    -59.4   -37.9   138.4   1.817    0.162    -2.304
C4    -59.2   -132.8  18.1    -2.331   -1.240   2.717
O5    -197.3  -173.3  -5.6    1.279    -0.091   -0.158
C6    -0.4    -78.7   -105.7  -1.411   4.199    -4.224
O7    -21.7   -168.3  -215.4  2.980    0.686    0.342
C8    144.3   -39.7   -97.1   -0.478   -1.943   -0.212
C9    183.8   95.7    -57.5   -2.759   2.078    0.175
C10   209.9   53.3    -196.6  -3.064   0.289    -2.204
H11   -191.6  117.3   300.0   0.272    0.477    -1.319
H12   -212.2  246.9   178.2   -0.743   0.481    -0.662
H13   -50.5   203.3   233.7   -0.628   -0.265   -0.368
H14   -96.6   -87.3   226.2   -0.411   -0.478   0.723
H15   44.8    -4.2    154.5   -0.569   -0.056   0.330
H16   -7.2    -224.6  47.7    -0.093   0.075    -0.198
H17   -250.4  -93.0   -3.5    0.231    0.131    0.052
H18   -57.2   17.9    -135.6  1.056    -1.890   1.195
H19   -105.8  -207.7  -203.8  -2.130   -0.808   0.524
H20   202.9   -121.4  -61.1   1.026    -0.574   0.216
H21   101.6   165.6   -36.0   0.684    -0.433   -0.617
H22   264.4   110.5   5.3     2.479    0.105    1.954
H23   138.1   94.3    -274.2  2.032    -0.950   1.429
H24   310.2   29.5    -227.2  0.018    0.176    -0.149